## Enthalpies of isomers of C14H14FN, calculated (gas phase, 298.15 K, ±0.7 kcal/mol)

isomer: relative enthalpy (kcal/mol)
N#Cc1ccc([C@H]2C=CCC[C@@H]2CF)cc1: 16.1
Fc1ccc(CCCc2ccncc2)cc1: 6.7
Nc1ccc(CCc2ccc(F)cc2)cc1: 0.0
C=C[C@H](C#N)C[C@H](C=C)c1ccc(F)cc1: 38.3
N[C@H](Cc1ccc(F)cc1)c1ccccc1: 3.9
N[C@H](Cc1ccccc1)c1ccc(F)cc1: 3.7
C=C[C@H](F)C[C@H](C=C)c1ccc(C#N)cc1: 36.6
C=C[C@H](N/C=C\C#CC)c1ccc(F)cc1: 68.0